Computed positions (bohr), a relaxed molecule. Atoms in the order of the SMILES, hydrogens last

atom x y z
C1 3.465 3.800 -1.786
C2 3.426 1.169 -0.763
O3 4.066 -0.711 -1.849
O4 2.608 1.163 1.696
C5 1.592 -1.062 2.650
N6 2.041 -1.771 4.875
C7 -0.235 -2.420 0.946
N8 -1.703 -0.656 -0.556
C9 -3.492 0.710 1.019
C10 -3.001 -1.972 -2.585
H11 4.244 5.097 -0.397
H12 4.549 3.851 -3.523
H13 1.518 4.356 -2.159
H14 3.357 -0.630 5.691
H15 0.843 -3.625 -0.324
H16 -1.404 -3.626 2.162
H17 -4.510 2.078 -0.131
H18 -4.871 -0.557 1.918
H19 -2.485 1.726 2.500
H20 -4.047 -0.612 -3.719
H21 -4.338 -3.399 -1.876
H22 -1.620 -2.906 -3.788

Bonds of each atom but hydrogen, with their lengths:
C1: C2 2.823, H11 2.054, H12 2.048, H13 2.059
C2: C1 2.823, O3 2.263, O4 2.591
O3: C2 2.263
O4: C2 2.591, C5 2.625
C5: O4 2.625, N6 2.378, C7 2.844
N6: C5 2.378, H14 1.923
C7: C5 2.844, N8 2.743, H15 2.056, H16 2.074
N8: C7 2.743, C9 2.747, C10 2.745
C9: N8 2.747, H17 2.057, H18 2.077, H19 2.059
C10: N8 2.745, H20 2.057, H21 2.080, H22 2.056

Double bonds: C2=O3, C5=N6

SMILES: CC(=O)OC(=N)CN(C)C